Conformers (computed, gas phase, atoms numbered as in the SMILES, hydrogens last, ±0.4 kJ/mol):

CCC[C@@](C)(c1cn[nH]c1)[C@@H](F)C(C)C:

{"conformer": "1", "shape": "C1-C2-C3-C4 178°; C2-C3-C4-C5 175°; C3-C4-C6-C7 78°; C3-C4-C11-F12 43°; C4-C11-C13-C14 -178°", "delta_e_kj_per_mol": 0.00}
{"conformer": "2", "shape": "C1-C2-C3-C4 -176°; C2-C3-C4-C5 -65°; C3-C4-C6-C7 63°; C3-C4-C11-F12 49°; C4-C11-C13-C14 59°", "delta_e_kj_per_mol": 0.37}
{"conformer": "3", "shape": "C1-C2-C3-C4 -170°; C2-C3-C4-C5 -56°; C3-C4-C6-C7 51°; C3-C4-C11-F12 74°; C4-C11-C13-C14 -60°", "delta_e_kj_per_mol": 3.11}
{"conformer": "4", "shape": "C1-C2-C3-C4 -175°; C2-C3-C4-C5 -60°; C3-C4-C6-C7 60°; C3-C4-C11-F12 -46°; C4-C11-C13-C14 -62°", "delta_e_kj_per_mol": 7.99}
{"conformer": "5", "shape": "C1-C2-C3-C4 98°; C2-C3-C4-C5 -51°; C3-C4-C6-C7 1°; C3-C4-C11-F12 -179°; C4-C11-C13-C14 172°", "delta_e_kj_per_mol": 9.06}

CCC[C@@](C)(c1cn[nH]c1)[C@H](F)C(C)C:

{"conformer": "1", "shape": "C1-C2-C3-C4 -174°; C2-C3-C4-C5 -63°; C3-C4-C6-C7 62°; C3-C4-C11-F12 -63°; C4-C11-C13-C14 -173°", "delta_e_kj_per_mol": 0.00}
{"conformer": "2", "shape": "C1-C2-C3-C4 -178°; C2-C3-C4-C5 55°; C3-C4-C6-C7 -112°; C3-C4-C11-F12 -62°; C4-C11-C13-C14 -174°", "delta_e_kj_per_mol": 1.27}
{"conformer": "3", "shape": "C1-C2-C3-C4 -173°; C2-C3-C4-C5 -47°; C3-C4-C6-C7 -178°; C3-C4-C11-F12 72°; C4-C11-C13-C14 -61°", "delta_e_kj_per_mol": 3.85}
{"conformer": "4", "shape": "C1-C2-C3-C4 -171°; C2-C3-C4-C5 -55°; C3-C4-C6-C7 26°; C3-C4-C11-F12 68°; C4-C11-C13-C14 -145°", "delta_e_kj_per_mol": 3.94}
{"conformer": "5", "shape": "C1-C2-C3-C4 -179°; C2-C3-C4-C5 63°; C3-C4-C6-C7 62°; C3-C4-C11-F12 -40°; C4-C11-C13-C14 -57°", "delta_e_kj_per_mol": 3.97}